Calculated enthalpies of isomers (isolated molecules, 298.15 K, machine-learned potential, ±0.5 kcal/mol):

C5H5ClFNO2:

isomer: relative enthalpy (kcal/mol)
O=C1NC(=O)[C@H](CCl)[C@H]1F: 0.2
O=C1NC(=O)[C@H](CF)[C@H]1Cl: 0.0

C5H9N3O2:

C[C@H](C=[N+]=[N-])CC[N+](=O)[O-]: 124.5
COC(=O)C[C@H](C)N=[N+]=[N-]: 60.3
C[C@H](CCC(=O)O)N=[N+]=[N-]: 48.8
CC(=O)N[C@](N)(C#N)CO: 25.1
CC(=O)NCC(=N)C(N)=O: 7.4
CC(=O)NC(=N)CC(N)=O: 0.0